**Computed bond dissociation enthalpies (isolated molecules, 298.15 K, some bonds left out, ±2 kJ/mol)**

**N#CN1CCC(CO)C1**

{"bond": "C-N", "radicals_formed": "[C]#N + OCC1CC[N]C1", "bond_dissociation_enthalpy_kj_per_mol": 453.3}
{"bond": "C-C", "radicals_formed": "N#CN1C[CH]CC1 + [CH2]O", "bond_dissociation_enthalpy_kj_per_mol": 354.3}
{"bond": "C-O", "radicals_formed": "[CH2]C1CCN(C#N)C1 + hydroxyl radical, [OH]", "bond_dissociation_enthalpy_kj_per_mol": 393.4}
{"bond": "C-H", "radicals_formed": "N#CN1[CH]CC(CO)C1 + hydrogen atom, [H]", "bond_dissociation_enthalpy_kj_per_mol": 390.3}
{"bond": "C-H", "radicals_formed": "N#CN1C[CH]C(CO)C1 + hydrogen atom, [H]", "bond_dissociation_enthalpy_kj_per_mol": 411.4}
{"bond": "C-H", "radicals_formed": "N#CN1CC[C](CO)C1 + hydrogen atom, [H]", "bond_dissociation_enthalpy_kj_per_mol": 407.3}
{"bond": "C-H", "radicals_formed": "N#CN1CCC([CH]O)C1 + hydrogen atom, [H]", "bond_dissociation_enthalpy_kj_per_mol": 395.5}
{"bond": "O-H", "radicals_formed": "N#CN1CCC(C[O])C1 + hydrogen atom, [H]", "bond_dissociation_enthalpy_kj_per_mol": 440.5}
{"bond": "C-H", "radicals_formed": "N#CN1[CH]C(CO)CC1 + hydrogen atom, [H]", "bond_dissociation_enthalpy_kj_per_mol": 389.7}

**CON1CCC(C)C1**

{"bond": "C-O", "radicals_formed": "methyl radical, [CH3] + CC1CCN([O])C1", "bond_dissociation_enthalpy_kj_per_mol": 215.0}
{"bond": "N-O", "radicals_formed": "methoxy radical, C[O] + CC1CC[N]C1", "bond_dissociation_enthalpy_kj_per_mol": 215.1}
{"bond": "C-C", "radicals_formed": "CON1C[CH]CC1 + methyl radical, [CH3]", "bond_dissociation_enthalpy_kj_per_mol": 365.3}
{"bond": "C-H", "radicals_formed": "[CH2]ON1CCC(C)C1 + hydrogen atom, [H]", "bond_dissociation_enthalpy_kj_per_mol": 402.2}
{"bond": "C-H", "radicals_formed": "CON1[CH]CC(C)C1 + hydrogen atom, [H]", "bond_dissociation_enthalpy_kj_per_mol": 388.4}
{"bond": "C-H", "radicals_formed": "CON1C[CH]C(C)C1 + hydrogen atom, [H]", "bond_dissociation_enthalpy_kj_per_mol": 409.7}
{"bond": "C-H", "radicals_formed": "CON1CC[C](C)C1 + hydrogen atom, [H]", "bond_dissociation_enthalpy_kj_per_mol": 400.9}
{"bond": "C-H", "radicals_formed": "[CH2]C1CCN(OC)C1 + hydrogen atom, [H]", "bond_dissociation_enthalpy_kj_per_mol": 425.9}
{"bond": "C-H", "radicals_formed": "CON1[CH]C(C)CC1 + hydrogen atom, [H]", "bond_dissociation_enthalpy_kj_per_mol": 387.9}

**CCCC(=NO)Oc1ccccc1**

{"bond": "C-C", "radicals_formed": "methyl radical, [CH3] + [CH2]CC(=NO)Oc1ccccc1", "bond_dissociation_enthalpy_kj_per_mol": 379.3}
{"bond": "C-C", "radicals_formed": "ethyl radical, [CH2]C + [CH2]C(=NO)Oc1ccccc1", "bond_dissociation_enthalpy_kj_per_mol": 327.2}
{"bond": "C-C", "radicals_formed": "[CH2]CC + ON=[C]Oc1ccccc1", "bond_dissociation_enthalpy_kj_per_mol": 420.3}
{"bond": "N-O", "radicals_formed": "CCCC(=[N])Oc1ccccc1 + hydroxyl radical, [OH]", "bond_dissociation_enthalpy_kj_per_mol": 258.7}
{"bond": "C-O", "radicals_formed": "CCC[C]=NO + phenoxy radical, [O]c1ccccc1", "bond_dissociation_enthalpy_kj_per_mol": 314.3}
{"bond": "C-O", "radicals_formed": "CCCC([O])=NO + phenyl radical, [c]1ccccc1", "bond_dissociation_enthalpy_kj_per_mol": 293.5}
{"bond": "C-H", "radicals_formed": "[CH2]CCC(=NO)Oc1ccccc1 + hydrogen atom, [H]", "bond_dissociation_enthalpy_kj_per_mol": 423.9}
{"bond": "C-H", "radicals_formed": "C[CH]CC(=NO)Oc1ccccc1 + hydrogen atom, [H]", "bond_dissociation_enthalpy_kj_per_mol": 415.3}
{"bond": "C-H", "radicals_formed": "CC[CH]C(=NO)Oc1ccccc1 + hydrogen atom, [H]", "bond_dissociation_enthalpy_kj_per_mol": 371.4}
{"bond": "O-H", "radicals_formed": "CCCC(=N[O])Oc1ccccc1 + hydrogen atom, [H]", "bond_dissociation_enthalpy_kj_per_mol": 362.2}
{"bond": "C-H", "radicals_formed": "CCCC(=NO)Oc1[c]cccc1 + hydrogen atom, [H]", "bond_dissociation_enthalpy_kj_per_mol": 474.6}
{"bond": "C-H", "radicals_formed": "CCCC(=NO)Oc1c[c]ccc1 + hydrogen atom, [H]", "bond_dissociation_enthalpy_kj_per_mol": 471.8}
{"bond": "C-H", "radicals_formed": "CCCC(=NO)Oc1cc[c]cc1 + hydrogen atom, [H]", "bond_dissociation_enthalpy_kj_per_mol": 474.1}

**C=CC(N)C(=O)OCC#N**

{"bond": "C-N", "radicals_formed": "C=C[CH]C(=O)OCC#N + amino radical, [NH2]", "bond_dissociation_enthalpy_kj_per_mol": 281.1}
{"bond": "C-C", "radicals_formed": "C=C[CH]N + N#CCO[C]=O", "bond_dissociation_enthalpy_kj_per_mol": 304.6}
{"bond": "C-O", "radicals_formed": "C=CC(N)[C]=O + N#CC[O]", "bond_dissociation_enthalpy_kj_per_mol": 415.7}
{"bond": "C-C", "radicals_formed": "[CH2]OC(=O)C(N)C=C + [C]#N", "bond_dissociation_enthalpy_kj_per_mol": 480.4}
{"bond": "C-H", "radicals_formed": "[CH]=CC(N)C(=O)OCC#N + hydrogen atom, [H]", "bond_dissociation_enthalpy_kj_per_mol": 468.4}
{"bond": "C-H", "radicals_formed": "C=[C]C(N)C(=O)OCC#N + hydrogen atom, [H]", "bond_dissociation_enthalpy_kj_per_mol": 461.7}
{"bond": "C-H", "radicals_formed": "C=C[C](N)C(=O)OCC#N + hydrogen atom, [H]", "bond_dissociation_enthalpy_kj_per_mol": 293.4}
{"bond": "N-H", "radicals_formed": "C=CC([NH])C(=O)OCC#N + hydrogen atom, [H]", "bond_dissociation_enthalpy_kj_per_mol": 428.9}
{"bond": "C-H", "radicals_formed": "C=CC(N)C(=O)O[CH]C#N + hydrogen atom, [H]", "bond_dissociation_enthalpy_kj_per_mol": 379.2}

**O=CCOC(F)(F)F**

{"bond": "C-C", "radicals_formed": "formyl radical, [CH]=O + [CH2]OC(F)(F)F", "bond_dissociation_enthalpy_kj_per_mol": 337.5}
{"bond": "C-O", "radicals_formed": "[CH2]C=O + [O]C(F)(F)F", "bond_dissociation_enthalpy_kj_per_mol": 368.3}
{"bond": "C-O", "radicals_formed": "[O]CC=O + F[C](F)F", "bond_dissociation_enthalpy_kj_per_mol": 432.5}
{"bond": "C-F", "radicals_formed": "O=CCO[C](F)F + fluorine atom, [F]", "bond_dissociation_enthalpy_kj_per_mol": 536.1}
{"bond": "C-H", "radicals_formed": "O=[C]COC(F)(F)F + hydrogen atom, [H]", "bond_dissociation_enthalpy_kj_per_mol": 378.8}
{"bond": "C-H", "radicals_formed": "O=C[CH]OC(F)(F)F + hydrogen atom, [H]", "bond_dissociation_enthalpy_kj_per_mol": 371.9}

**CP(C)(=O)c1cccc(Br)c1**

{"bond": "C-P", "radicals_formed": "methyl radical, [CH3] + C[P](=O)c1cccc(Br)c1", "bond_dissociation_enthalpy_kj_per_mol": 358.3}
{"bond": "C-P", "radicals_formed": "C[P](C)=O + Brc1c[c]ccc1", "bond_dissociation_enthalpy_kj_per_mol": 405.9}
{"bond": "C-Br", "radicals_formed": "CP(C)(=O)c1c[c]ccc1 + bromine atom, [Br]", "bond_dissociation_enthalpy_kj_per_mol": 342.8}
{"bond": "C-H", "radicals_formed": "[CH2]P(C)(=O)c1cccc(Br)c1 + hydrogen atom, [H]", "bond_dissociation_enthalpy_kj_per_mol": 430.6}
{"bond": "C-H", "radicals_formed": "CP(C)(=O)c1[c]ccc(Br)c1 + hydrogen atom, [H]", "bond_dissociation_enthalpy_kj_per_mol": 470.1}
{"bond": "C-H", "radicals_formed": "CP(C)(=O)c1c[c]cc(Br)c1 + hydrogen atom, [H]", "bond_dissociation_enthalpy_kj_per_mol": 471.9}
{"bond": "C-H", "radicals_formed": "CP(C)(=O)c1cc[c]c(Br)c1 + hydrogen atom, [H]", "bond_dissociation_enthalpy_kj_per_mol": 477.3}
{"bond": "C-H", "radicals_formed": "CP(C)(=O)c1[c]c(Br)ccc1 + hydrogen atom, [H]", "bond_dissociation_enthalpy_kj_per_mol": 471.3}

**OCCOB(O)c1ccnnn1**

{"bond": "C-O", "radicals_formed": "hydroxyl radical, [OH] + [CH2]COB(O)c1ccnnn1", "bond_dissociation_enthalpy_kj_per_mol": 395.4}
{"bond": "C-C", "radicals_formed": "[CH2]O + [CH2]OB(O)c1ccnnn1", "bond_dissociation_enthalpy_kj_per_mol": 355.5}
{"bond": "C-O", "radicals_formed": "[CH2]CO + [O]B(O)c1ccnnn1", "bond_dissociation_enthalpy_kj_per_mol": 401.2}
{"bond": "B-O", "radicals_formed": "[O]CCO + O[B]c1ccnnn1", "bond_dissociation_enthalpy_kj_per_mol": 586.7}
{"bond": "B-O", "radicals_formed": "OCCO[B]c1ccnnn1 + hydroxyl radical, [OH]", "bond_dissociation_enthalpy_kj_per_mol": 640.9}
{"bond": "C-B", "radicals_formed": "O[B]OCCO + [c]1ccnnn1", "bond_dissociation_enthalpy_kj_per_mol": 490.0}
{"bond": "O-H", "radicals_formed": "[O]CCOB(O)c1ccnnn1 + hydrogen atom, [H]", "bond_dissociation_enthalpy_kj_per_mol": 441.6}
{"bond": "C-H", "radicals_formed": "O[CH]COB(O)c1ccnnn1 + hydrogen atom, [H]", "bond_dissociation_enthalpy_kj_per_mol": 397.2}
{"bond": "C-H", "radicals_formed": "OC[CH]OB(O)c1ccnnn1 + hydrogen atom, [H]", "bond_dissociation_enthalpy_kj_per_mol": 408.6}
{"bond": "O-H", "radicals_formed": "[O]B(OCCO)c1ccnnn1 + hydrogen atom, [H]", "bond_dissociation_enthalpy_kj_per_mol": 506.6}
{"bond": "C-H", "radicals_formed": "OCCOB(O)c1[c]cnnn1 + hydrogen atom, [H]", "bond_dissociation_enthalpy_kj_per_mol": 467.7}
{"bond": "C-H", "radicals_formed": "OCCOB(O)c1c[c]nnn1 + hydrogen atom, [H]", "bond_dissociation_enthalpy_kj_per_mol": 448.0}

**O=[N+]([O-])c1nnc(F)o1**

{"bond": "C-F", "radicals_formed": "O=[N+]([O-])c1nn[c]o1 + fluorine atom, [F]", "bond_dissociation_enthalpy_kj_per_mol": 548.7}
{"bond": "C-N", "radicals_formed": "O=[N+][O-] + Fc1nn[c]o1", "bond_dissociation_enthalpy_kj_per_mol": 277.0}